**Geometry and vibrations of CSc1cc2ccc(OC(C)=O)cc2o1, C11H10O3S, calculated (gas phase, Å, at the energy minimum)**

Harmonic vibrations (cm^-1): 20, 42, 53, 69, 86, 98, 148, 164, 218, 240, 288, 305, 368, 383, 429, 445, 485, 541, 594, 609, 634, 646, 694, 724, 753, 782, 811, 828, 842, 867, 919, 939, 958, 979, 983, 998, 1028, 1071, 1095, 1135, 1159, 1191, 1250, 1257, 1290, 1319, 1355, 1376, 1409, 1459, 1474, 1481, 1487, 1493, 1523, 1577, 1641, 1667, 1823, 3056, 3068, 3143, 3153, 3160, 3184, 3199, 3217, 3227, 3267
Zero-point energy: 492 kJ/mol
Entropy at 298.15 K (vibrations below 60 cm^-1 counted as 60): 507.2 J/(mol K)
Rotational constants (GHz): 1.668, 0.227, 0.212

25
CSc1cc2ccc(OC(C)=O)cc2o1 C11H10O3S
C 4.2883 -2.5198 -0.3159
H -2.3460 4.3437 -0.1744
S -3.8383 2.5791 -0.8703
H -3.4012 0.7675 1.6537
H 0.7544 -2.4377 1.8101
C 0.8620 -1.3063 -0.0035
C 3.1562 -1.7402 0.2787
H -3.4108 4.8023 -1.5211
O 2.0167 -1.9523 -0.4409
C -0.9129 -1.0981 1.6173
C -0.8732 0.2123 -0.4018
H 4.4583 -2.1915 -1.3391
O -1.5845 1.1641 -1.0663
C 0.2694 -1.6874 1.2042
H 4.0295 -3.5757 -0.3476
H -1.9887 3.7890 -1.8338
C -1.4989 -0.1269 0.7996
C 0.3154 -0.3499 -0.8386
C -2.6704 1.4528 -0.2643
C -2.6672 0.7094 0.8699
O 3.2134 -1.0259 1.2385
H 5.1809 -2.3673 0.2793
C -2.7727 4.0189 -1.1192
H 0.7876 -0.0749 -1.7688
H -1.3675 -1.3851 2.5543